Geometry, computed (isolated molecules, Å, at the energy minimum):

**COC(=O)N1CC[C@H](S)CC1=O, C7H11NO3S**

Rotational constants (GHz): 2.139, 0.414, 0.361

23
C7H11NO3S
C 1.277 0.531 0.316
C 0.682 -1.043 -1.408
S -0.978 2.540 3.139
C -1.118 0.249 -0.346
H -1.163 1.378 3.779
C 0.828 0.986 1.689
H 1.625 1.569 2.148
H -0.676 -3.357 -3.132
H 1.593 1.390 -0.281
O -1.917 0.052 -1.227
C 0.192 -2.759 -2.881
C -0.439 1.809 1.570
H -2.416 1.539 0.705
H -0.241 2.680 0.940
N 0.214 -0.196 -0.396
H 1.012 -3.387 -2.545
O -0.243 -1.897 -1.824
H 0.514 -2.172 -3.736
C -1.526 0.959 0.932
O 1.827 -1.025 -1.789
H 2.130 -0.137 0.387
H -1.816 0.171 1.634
H 0.638 0.120 2.328

**CO[C@H]1CCN(Br)C(=O)C1, C6H10BrNO2**

Rotational constants (GHz): 1.873, 0.550, 0.503

20
C6H10BrNO2
H -0.779 -1.890 1.112
H -0.794 2.454 -0.979
C 1.294 0.535 1.128
C -0.519 -1.501 0.127
N 1.716 -0.728 0.772
H -1.044 -2.088 -0.625
H -0.378 1.805 1.047
C 0.974 -1.630 -0.112
O -0.577 0.399 -1.255
O 2.048 1.402 1.511
H -2.017 0.052 0.174
C -1.155 1.638 -1.607
H -2.246 1.591 -1.539
C -0.934 -0.048 0.040
Br 3.556 -0.937 0.660
C -0.211 0.734 1.125
H 1.307 -2.643 0.103
H -0.870 1.837 -2.636
H -0.581 0.421 2.104
H 1.210 -1.401 -1.152

**CO[C@H]1CCN(C(C)(C)C)C(=O)C1, C10H19NO2**

Rotational constants (GHz): 1.370, 0.556, 0.506

32
C10H19NO2
C -1.699 0.455 -1.264
C -1.103 -1.845 -0.732
H 0.845 -0.187 -4.251
H 2.648 1.562 1.825
H -0.824 0.898 3.111
H 1.612 2.107 0.496
C 1.948 1.238 1.054
H 0.001 -2.010 1.070
H -1.745 1.257 -1.997
H -0.899 -0.483 -4.418
H -2.700 0.359 -0.837
H 0.508 -1.210 3.010
C 0.023 1.431 2.678
H 1.912 -1.340 1.932
C 0.767 0.517 1.703
H 0.959 -1.473 -0.306
O -0.053 -0.796 -2.553
C -0.005 -1.364 0.197
H -0.826 -2.828 -1.110
H -2.066 -1.223 -2.564
C 1.309 -0.654 2.522
C -1.293 -0.872 -1.870
C -0.782 0.950 -0.157
H -0.335 2.331 2.194
H 2.477 0.563 0.379
O -0.680 2.157 0.011
N -0.171 0.024 0.645
H -0.312 0.986 -3.602
H 1.948 -0.240 3.301
C -0.120 -0.076 -3.765
H -2.043 -1.940 -0.187
H 0.700 1.706 3.487

**CO[C@H]1CCN(C(C)=O)C(=O)C1, C8H13NO3**

Rotational constants (GHz): 1.676, 0.653, 0.552

25
C8H13NO3
H 2.290 -0.934 -1.414
H -1.381 -1.805 0.615
N 0.319 1.047 0.534
H 0.125 -1.736 1.505
C -0.576 2.879 2.023
H -1.699 -1.782 -3.102
H -0.523 2.208 2.874
C -0.404 -1.328 0.640
O -0.280 -1.220 -1.786
O 1.007 3.183 0.284
C 0.288 2.415 0.886
H -0.936 -3.132 -2.234
H 2.231 -1.025 0.348
H 0.902 1.026 -1.477
H -2.133 -2.101 -1.415
H 0.664 -2.663 -0.664
C 1.305 0.720 -0.513
C -0.652 0.136 0.943
C 0.413 -1.597 -0.610
H -1.617 2.910 1.712
H 2.184 1.327 -0.321
C -1.316 -2.110 -2.140
C 1.663 -0.751 -0.543
O -1.640 0.459 1.568
H -0.233 3.875 2.286

**CO[C@H]1CCN(C)C(=O)C1, C7H13NO2**

Rotational constants (GHz): 2.023, 1.079, 0.886

23
C7H13NO2
H -1.153 2.918 -1.788
C 1.533 -0.205 0.409
H 0.974 0.798 2.943
H -2.231 1.615 -1.266
O -1.704 -0.652 1.922
H -1.465 1.543 -2.869
C -1.192 -0.808 -0.394
H 1.709 0.875 0.410
H -0.451 -0.478 -2.390
H 1.221 -1.748 -1.060
H -1.254 -1.882 -0.585
H 0.057 -0.647 3.400
C -0.830 -0.631 1.068
H -2.197 -0.411 -0.516
O -0.183 1.229 -1.273
N 0.493 -0.524 1.377
C -1.324 1.846 -1.828
C 0.848 -0.273 2.760
C -0.201 -0.186 -1.363
H 1.785 -0.779 2.988
H 1.922 -0.253 -1.691
C 1.189 -0.659 -0.995
H 2.453 -0.689 0.742

**CO[C@H]1CCN(C2CC2)C(=O)C1, C9H15NO2**

Rotational constants (GHz): 2.234, 0.531, 0.451

27
C9H15NO2
C -0.726 -2.576 -3.050
C -0.642 -0.830 -1.465
H -0.191 -0.212 -2.256
H 0.003 -2.141 0.084
H -0.707 1.846 2.888
H 1.227 0.305 3.224
O 2.276 -0.550 0.708
H 0.401 3.292 2.939
C -1.562 0.026 -0.631
C 0.280 2.245 2.710
O -1.422 -1.844 -2.064
H -2.367 0.422 -1.249
H -2.008 -0.593 0.150
H 1.246 -1.879 -1.134
H 2.372 1.721 3.296
H 0.084 -3.172 -2.624
N 0.385 0.706 0.729
C 1.040 1.693 1.538
H -1.412 1.727 0.675
C -0.782 1.169 -0.016
H 1.692 2.370 1.000
C 1.135 -0.370 0.321
C 0.454 -1.391 -0.572
C 1.444 1.317 2.923
H -0.309 -1.909 -3.811
H -0.467 1.869 -0.799
H -1.445 -3.243 -3.516